Calculated acidities (gas phase, 298.15 K, machine-learned potential, ±0.02 eV)

CC(=O)Oc1ccnc(N)n1:

| ion formed | atom | deprotonation enthalpy (eV) |
| --- | --- | --- |
| CC(=O)Oc1ccnc([NH-])n1 | N | 15.271 |
| [CH2-]C(=O)Oc1ccnc(N)n1 | C | 15.375 |

CC(C)c1nc2ccc(-c3ccccc3)cc2[nH]1:

| ion formed | atom | deprotonation enthalpy (eV) |
| --- | --- | --- |
| CC(C)c1nc2ccc(-c3ccccc3)cc2[n-]1 | N | 14.631 |

O=CCOc1cccc(C(=O)O)c1:

| ion formed | atom | deprotonation enthalpy (eV) |
| --- | --- | --- |
| O=CCOc1cccc(C(=O)[O-])c1 | O | 14.536 |
| O=C[CH-]Oc1cccc(C(=O)O)c1 | C | 15.155 |

SC1CCC(c2ccncc2)C1:

| ion formed | atom | deprotonation enthalpy (eV) |
| --- | --- | --- |
| [S-]C1CCC(c2ccncc2)C1 | S | 14.933 |

C#CC1CC(S)C(=O)O1:

| ion formed | atom | deprotonation enthalpy (eV) |
| --- | --- | --- |
| C#CC1CC([S-])C(=O)O1 | S | 14.564 |
| C#CC1C[C-](S)C(=O)O1 | C | 15.256 |
| [C-]#CC1CC(S)C(=O)O1 | C | 15.621 |

C#CC=CN(C)CC(C)(C)C:

| ion formed | atom | deprotonation enthalpy (eV) |
| --- | --- | --- |
| [C-]#CC=CN(C)CC(C)(C)C | C | 16.340 |

C#Cc1ccc(C#C)nn1:

| ion formed | atom | deprotonation enthalpy (eV) |
| --- | --- | --- |
| [C-]#Cc1ccc(C#C)nn1 | C | 15.625 |

Cc1oc(C#N)cc1N:

| ion formed | atom | deprotonation enthalpy (eV) |
| --- | --- | --- |
| Cc1oc(C#N)cc1[NH-] | N | 15.657 |

CC(=O)NCNC(=O)c1cccc(C(C)=O)c1:

| ion formed | atom | deprotonation enthalpy (eV) |
| --- | --- | --- |
| CC(=O)NC[N-]C(=O)c1cccc(C(C)=O)c1 | N | 14.801 |
| CC(=O)[N-]CNC(=O)c1cccc(C(C)=O)c1 | N | 14.869 |
| [CH2-]C(=O)c1cccc(C(=O)NCNC(C)=O)c1 | C | 15.396 |
| [CH2-]C(=O)NCNC(=O)c1cccc(C(C)=O)c1 | C | 15.597 |

CCC1CCCC(OC(C)=O)C1:

| ion formed | atom | deprotonation enthalpy (eV) |
| --- | --- | --- |
| [CH2-]C(=O)OC1CCCC(CC)C1 | C | 16.077 |